Calculated electron affinities of radicals (isolated molecules, 298.15 K, ±0.5 kcal/mol):

{"radical": "[CH2]S(=O)C=CC(Cl)OC=C", "anion": "C=COC(Cl)C=CS([CH2-])=O", "electron_affinity_kcal_per_mol": 49.1}
{"radical": "C=COC(F)C=C[O]", "anion": "C=COC(F)C=C[O-]", "electron_affinity_kcal_per_mol": 59.8}